Distorted molecules: calculated positions (Å) and forces (eV/Å, ±0.009); atoms in the order of the SMILES, hydrogens last

SCSSCCl

Energy above the relaxed shape: 0.231 eV

{"atoms": ["S", "C", "S", "S", "C", "Cl", "H", "H", "H", "H", "H"],
 "positions": [[0.055, 1.654, -2.648], [0.033, 0.317, -1.442], [-1.017, 0.818, -0.045], [-1.135, -0.885, 1.058], [0.272, -0.74, 2.158], [2.009, -1.085, 1.308], [-1.228, 1.542, -3.009], [1.058, 0.181, -1.108], [-0.343, -0.607, -1.87], [0.315, 0.259, 2.579], [0.139, -1.483, 2.94]],
 "forces": [[-0.014, -0.011, 0.028], [0.007, -0.022, -0.021], [-0.029, 0.051, -0.002], [0.487, -0.01, 0.094], [0.832, -0.263, -0.788], [-1.954, 0.399, 0.986], [-0.002, 0.002, -0.005], [0.003, -0.009, 0.019], [0.003, 0.002, 0.002], [0.354, -0.014, -0.193], [0.312, -0.126, -0.122]]}

CC(=O)CC[C@@H](C)OC(=O)CBr

Energy above the relaxed shape: 1.157 eV

{"atoms": ["C", "C", "O", "C", "C", "C", "C", "O", "C", "O", "C", "Br", "H", "H", "H", "H", "H", "H", "H", "H", "H", "H", "H", "H", "H"],
 "positions": [[-1.239, -2.889, -0.933], [-1.637, -1.503, -0.502], [-2.258, -0.879, -1.105], [-1.103, -1.04, 0.839], [-1.217, 0.461, 1.051], [-0.316, 1.255, 0.128], [-0.395, 2.747, 0.355], [1.037, 0.798, 0.406], [1.908, 0.864, -0.602], [1.695, 1.351, -1.681], [3.22, 0.232, -0.216], [3.015, -1.7, -0.2], [-0.169, -2.891, -1.154], [-1.796, -3.18, -1.817], [-1.401, -3.603, -0.127], [-0.069, -1.374, 0.943], [-1.673, -1.578, 1.602], [-0.967, 0.706, 2.085], [-2.242, 0.782, 0.868], [-0.532, 1.02, -0.913], [-0.139, 2.989, 1.385], [-1.411, 3.093, 0.158], [0.28, 3.272, -0.316], [3.974, 0.465, -0.956], [3.525, 0.517, 0.784]],
 "forces": [[0.463, -0.652, 0.191], [10.006, -10.036, 9.696], [-10.948, 10.996, -10.605], [0.459, -0.209, 0.679], [0.017, -0.069, -0.042], [0.016, -0.015, -0.006], [-0.046, 0.009, -0.04], [-0.019, 0.016, -0.013], [0.004, 0.0, 0.024], [-0.009, 0.0, -0.011], [0.009, -0.006, -0.007], [-0.004, 0.006, -0.003], [-0.011, -0.05, -0.011], [-0.022, 0.013, -0.001], [0.019, -0.087, -0.008], [0.012, 0.022, 0.081], [0.028, 0.014, 0.026], [-0.015, 0.017, 0.004], [-0.018, 0.02, 0.008], [0.021, 0.016, 0.007], [0.006, -0.001, 0.018], [0.027, -0.01, 0.011], [0.012, 0.008, -0.001], [-0.004, -0.001, 0.005], [-0.002, 0.003, 0.0]]}